# Computed reaction thermochemistry (isolated molecules, 298.15 K, ±1.8 to 4 kJ/mol)

reaction: reaction enthalpy (kJ/mol)
CC(=O)NCNC(=O)c1cccc(NC(C)=O)c1 + C (methane) → CC (ethane) + CC(=O)Nc1cccc(C(=O)NCNC=O)c1: 38.9
CC(=O)NCNC(=O)c1cccc(NC(C)=O)c1 + ClCl (chlorine) → CC(=O)NCNC(=O)c1cc(Cl)cc(NC(C)=O)c1 + Cl (hydrogen chloride): -120.1
CC(=O)NCNC(=O)c1cccc(NC(C)=O)c1 + O (water) → CC(=O)NCNC(=O)c1cccc(N)c1 + CC(=O)O (acetic acid): 7.0
CC(=O)NCNC(=O)c1cccc(NC(C)=O)c1 + C (methane) → CC(=O)NCNC=O + CC(=O)Nc1cccc(C)c1: 40.0
NCC(O)Cc1ccccc1 + O[N+](=O)[O-] (nitric acid) → NCC(O)Cc1ccccc1[N+](=O)[O-] + O (water): -118.7
NCC(O)Cc1ccccc1 + C (methane) → CC(O)Cc1ccccc1 + CN (methylamine): 24.5
NCC(O)Cc1ccccc1 + ClCl (chlorine) → NCC(O)(Cl)Cc1ccccc1 + Cl (hydrogen chloride): -155.9
NCC(O)Cc1ccccc1 → NCC(=O)Cc1ccccc1 + [H][H] (hydrogen): 68.5
CC(C)(C)c1ccc(CN)cn1 + ClCl (chlorine) → CC(C)(C)c1ccc(CN)c(Cl)n1 + Cl (hydrogen chloride): -134.8
CC(C)(C)c1ccc(CN)cn1 + ClCl (chlorine) → CC(C)(C)c1ccc(C(N)Cl)cn1 + Cl (hydrogen chloride): -141.6
CC(C)(C)c1ccc(CN)cn1 + C (methane) → CC (ethane) + CC(C)c1ccc(CN)cn1: 17.5
CC(C)(C)c1ccc(CN)cn1 + ClCl (chlorine) → CC(C)(CCl)c1ccc(CN)cn1 + Cl (hydrogen chloride): -123.5
C=C(C)c1ccncc1 + Br (hydrogen bromide) → CC(CBr)c1ccncc1: -57.2
C=C(C)c1ccncc1 + O[N+](=O)[O-] (nitric acid) → C=C(C)c1ccnc([N+](=O)[O-])c1 + O (water): -121.7
C=C(C)c1ccncc1 + ClCl (chlorine) → C=C(CCl)c1ccncc1 + Cl (hydrogen chloride): -110.8
C=C(C)c1ccncc1 + C=CC=C (1,3-butadiene) → CC1(c2ccncc2)CC=CCC1: -154.8
Cc1cc2cccc(C#N)c2[nH]1 + ClCl (chlorine) → Cc1cc2c(Cl)ccc(C#N)c2[nH]1 + Cl (hydrogen chloride): -124.5
Cc1cc2cccc(C#N)c2[nH]1 + ClCl (chlorine) → N#Cc1cccc2cc(CCl)[nH]c12 + Cl (hydrogen chloride): -108.4
Cc1cc2cccc(C#N)c2[nH]1 + O[N+](=O)[O-] (nitric acid) → Cc1cc2c([N+](=O)[O-])ccc(C#N)c2[nH]1 + O (water): -123.6
N#CC(Cl)Cl + C (methane) → CC#N (acetonitrile) + ClCCl (dichloromethane): -34.0
N#CC(Cl)Cl + ClCl (chlorine) → N#CC(Cl)(Cl)Cl + Cl (hydrogen chloride): -82.6
N#CC(Cl)Cl + O (water) → N#CC(O)Cl + Cl (hydrogen chloride): -12.3
N#CC(Cl)Cl + O (water) → NC(=O)C(Cl)Cl: -105.5
CON1CCC(C)CC1 + ClCl (chlorine) → CC1CCN(OCCl)CC1 + Cl (hydrogen chloride): -137.0
CON1CCC(C)CC1 + ClCl (chlorine) → CON1CCC(C)CC1Cl + Cl (hydrogen chloride): -139.6
C=Cc1csc(O)n1 + BrBr (bromine) → Oc1nc(C(Br)CBr)cs1: -108.4
C=Cc1csc(O)n1 + Cl (hydrogen chloride) → CC(Cl)c1csc(O)n1: -55.9
C=Cc1csc(O)n1 + Br (hydrogen bromide) → Oc1nc(CCBr)cs1: -61.3
C=Cc1csc(O)n1 + ClCl (chlorine) → C=Cc1nc(O)sc1Cl + Cl (hydrogen chloride): -104.0
CC(=O)c1cc(C#N)no1 + O (water) → CC(=O)c1cc(C(N)=O)no1: -101.9
CC(=O)c1cc(C#N)no1 + [H][H] (hydrogen) → CC(O)c1cc(C#N)no1: -64.3
CC(=O)c1cc(C#N)no1 + C#N (hydrogen cyanide) → CC(O)(C#N)c1cc(C#N)no1: -29.0
CC(=O)c1cc(C#N)no1 + CO (methanol) → COC(C)(O)c1cc(C#N)no1: -39.2
C#CCC(=O)c1cccc(C2CC2)c1 + O[N+](=O)[O-] (nitric acid) → C#CCC(=O)c1cccc(C2CC2)c1[N+](=O)[O-] + O (water): -96.7
C#CCC(=O)c1cccc(C2CC2)c1 + NO (hydroxylamine) → C#CCC(=NO)c1cccc(C2CC2)c1 + O (water): -41.2
C#CCC(=O)c1cccc(C2CC2)c1 + O[N+](=O)[O-] (nitric acid) → C#CCC(=O)c1cc(C2CC2)cc([N+](=O)[O-])c1 + O (water): -126.0
C#CCC(=O)c1cccc(C2CC2)c1 + CN (methylamine) → C#CCC(=NC)c1cccc(C2CC2)c1 + O (water): -1.4
CCc1cnc(Cc2ccccc2)nc1 + ClCl (chlorine) → CC(Cl)c1cnc(Cc2ccccc2)nc1 + Cl (hydrogen chloride): -121.8
CCc1cnc(Cc2ccccc2)nc1 + ClCl (chlorine) → CCc1cnc(Cc2ccc(Cl)cc2)nc1 + Cl (hydrogen chloride): -124.3
CCc1cnc(Cc2ccccc2)nc1 + O[N+](=O)[O-] (nitric acid) → CCc1cnc(Cc2ccc([N+](=O)[O-])cc2)nc1 + O (water): -131.5
CCc1cnc(Cc2ccccc2)nc1 + ClCl (chlorine) → CCc1cnc(Cc2ccccc2Cl)nc1 + Cl (hydrogen chloride): -122.9